Calculated conformers (gas phase, atoms numbered as in the SMILES, hydrogens last, ±0.1 kcal/mol)

COC(=O)c1cc(C=O)c2ccnnc2c1:

conformer: shape, energy above the lowest (kcal/mol)
- 1: C1-O2-C3-O4 0°; O2-C3-C5-C6 -179°; C6-C7-C8-O9 180°, 0.00
- 2: C1-O2-C3-O4 0°; O2-C3-C5-C6 1°; C6-C7-C8-O9 -179°, 0.70

CN1CC[C@@H](CN)CC1=O:

- 1: C4-C5-C6-N7 -65°; C5-C6-N7-H21 170°, 0.00
- 2: C4-C5-C6-N7 -178°; C5-C6-N7-H21 -62°, 0.56
- 3: C4-C5-C6-N7 61°; C5-C6-N7-H21 -163°, 0.72
- 4: C4-C5-C6-N7 60°; C5-C6-N7-H21 62°, 1.12
- 5: C4-C5-C6-N7 62°; C5-C6-N7-H21 -172°, 2.05

CC(=O)/C=C/C(=O)OCc1ccco1:

- 1: C1-C2-C4-C5 1°; C4-C5-C6-O7 2°; C5-C6-O8-C9 -179°; C6-O8-C9-C10 82°; O8-C9-C10-C11 -94°, 0.00
- 2: C1-C2-C4-C5 178°; C4-C5-C6-O7 -1°; C5-C6-O8-C9 -178°; C6-O8-C9-C10 81°; O8-C9-C10-C11 -94°, 0.22
- 3: C1-C2-C4-C5 178°; C4-C5-C6-O7 -2°; C5-C6-O8-C9 178°; C6-O8-C9-C10 -81°; O8-C9-C10-C11 94°, 0.22
- 4: C1-C2-C4-C5 0°; C4-C5-C6-O7 176°; C5-C6-O8-C9 177°; C6-O8-C9-C10 -82°; O8-C9-C10-C11 95°, 0.30
- 5: C1-C2-C4-C5 0°; C4-C5-C6-O7 2°; C5-C6-O8-C9 179°; C6-O8-C9-C10 -177°; O8-C9-C10-C11 -105°, 0.65

CC(=O)/C=C\C(=O)OCc1ccco1:

- 1: C1-C2-C4-C5 80°; C4-C5-C6-O7 1°; C5-C6-O8-C9 178°; C6-O8-C9-C10 -80°; O8-C9-C10-C11 97°, 0.00
- 2: C1-C2-C4-C5 78°; C4-C5-C6-O7 4°; C5-C6-O8-C9 178°; C6-O8-C9-C10 -81°; O8-C9-C10-C11 93°, 0.01
- 3: C1-C2-C4-C5 -83°; C4-C5-C6-O7 2°; C5-C6-O8-C9 177°; C6-O8-C9-C10 -80°; O8-C9-C10-C11 92°, 0.15
- 4: C1-C2-C4-C5 83°; C4-C5-C6-O7 -3°; C5-C6-O8-C9 -178°; C6-O8-C9-C10 179°; O8-C9-C10-C11 105°, 0.82
- 5: C1-C2-C4-C5 90°; C4-C5-C6-O7 171°; C5-C6-O8-C9 180°; C6-O8-C9-C10 171°; O8-C9-C10-C11 104°, 1.01

CO[C@H]1CC[C@@H](N)CC1:

- 1: C1-O2-C3-C4 171°; C5-C6-N7-H19 -57°; O2 on C3 axial; N7 on C6 equatorial, 0.00
- 2: C1-O2-C3-C4 166°; C5-C6-N7-H19 -178°; O2 on C3 equatorial; N7 on C6 axial, 0.75
- 3: C1-O2-C3-C4 -63°; C5-C6-N7-H19 -179°; O2 on C3 equatorial; N7 on C6 axial, 2.41
- 4: C1-O2-C3-C4 -72°; C5-C6-N7-H19 -59°; O2 on C3 equatorial; N7 on C6 axial, 3.40
- 5: C1-O2-C3-C4 80°; C5-C6-N7-H19 -169°, 5.39

CO[C@H]1CC[C@H](N)CC1:

- 1: C1-O2-C3-C4 163°; C5-C6-N7-H19 178°; O2 on C3 equatorial; N7 on C6 equatorial, 0.00
- 2: C1-O2-C3-C4 74°; C5-C6-N7-H19 -62°; O2 on C3 equatorial; N7 on C6 equatorial, 0.30
- 3: C1-O2-C3-C4 163°; C5-C6-N7-H19 -63°; O2 on C3 equatorial; N7 on C6 equatorial, 0.34
- 4: C1-O2-C3-C4 -64°; C5-C6-N7-H19 178°; O2 on C3 equatorial; N7 on C6 equatorial, 2.15
- 5: C1-O2-C3-C4 81°; C5-C6-N7-H19 67°, 5.17